Tautomeric equilibria, computed (isolated molecules, 298.15 K, from a machine-learned potential, ±0.02 eV)

tautomer A: tautomer B, ΔH (A to B) (eV), ΔG (A to B) (eV)
- COC1CCN(NC(C)=O)C1: C=C(O)NN1CCC(OC)C1, 0.942, 0.981
- COC1CCN(NC(C)=O)C1: COC1CCN(N=C(C)O)C1, 0.190, 0.221
- CON1CCC(C(N)=O)C1: CON1CCC(=C(N)O)C1, 1.074, 1.041
- CON1CCC(C(N)=O)C1: CON1CCC(C(=N)O)C1, 0.492, 0.524
- CON1CCC(C=O)C1: CON1CCC(=CO)C1, 0.357, 0.364
- CON1CCC(NC(C)=O)C1: C=C(O)NC1CCN(OC)C1, 1.083, 1.127
- CON1CCC(NC(C)=O)C1: CON1CCC(N=C(C)O)C1, 0.522, 0.581